## Enthalpies of isomers of C11H13N5O2S2, computed (isolated molecules, 298.15 K, ±0.9 kcal/mol)

| isomer | enthalpy above the lowest of these (kcal/mol) |
| --- | --- |
| CC(C)c1cnccc1/C=N/c1nsc(S(N)(=O)=O)n1 | 0.0 |
| NS(=O)(=O)[C@H]1CCC[C@@H]1Sc1cc2nncnc2cn1 | 9.1 |